## Calculated tautomers (gas phase, 298.15 K, ±2 kJ/mol)

| tautomer A | tautomer B | ΔH (A to B) (kJ/mol) | ΔG (A to B) (kJ/mol) | B at equilibrium (%) |
| --- | --- | --- | --- | --- |
| CC#CCN=C(O)CO | CC#CCNC(=O)CO | -51.9 | -56.7 | >99 |
| CC#CCNC(O)=CO | CC#CCNC(=O)CO | -108.1 | -111.7 | >99 |
| CC#CCNC(O)C=O | CC#CCNC(=O)CO | -78.7 | -80.9 | >99 |
| C=C(O)NCC#CC | CC#CCNC(C)=O | -102.4 | -106.8 | >99 |
| CC#CCN=C(C)O | CC#CCNC(C)=O | -53.3 | -58.3 | >99 |
| C=C(O)CC(O)=NCC#N | CC(=O)CC(=O)NCC#N | -100.8 | -104.9 | >99 |
| CC(O)=CC(O)=NCC#N | CC(=O)CC(=O)NCC#N | -52.0 | -56.3 | >99 |
| CC(=O)C=C(O)NCC#N | CC(=O)CC(=O)NCC#N | -25.5 | -27.6 | >99 |
| C=C(O)C=C(O)NCC#N | CC(=O)CC(=O)NCC#N | -120.4 | -124.0 | >99 |
| C=C(O)C=C(O)NCC(=O)O | CC(=O)CC(=O)NCC(=O)O | -128.4 | -127.7 | >99 |
| C=C(O)CC(O)=NC=C(O)O | CC(=O)CC(=O)NCC(=O)O | -179.6 | -180.2 | >99 |
| CC(=O)C=C(O)NCC(=O)O | CC(=O)CC(=O)NCC(=O)O | -19.1 | -17.6 | >99 |
| C=C(O)CC(=O)NCC(=O)O | CC(=O)CC(=O)NCC(=O)O | -40.4 | -40.3 | >99 |
| C=C(O)CC(=O)NCC(F)(F)F | CC(=O)CC(=O)NCC(F)(F)F | -46.6 | -50.3 | >99 |
| C=C(O)CC(O)=NCC(F)(F)F | CC(=O)CC(=O)NCC(F)(F)F | -102.5 | -106.3 | >99 |
| CC(=O)C=C(O)NCC(F)(F)F | CC(=O)CC(=O)NCC(F)(F)F | -25.7 | -28.1 | >99 |
| CC(O)=CC(=O)NCC(F)(F)F | CC(=O)CC(=O)NCC(F)(F)F | 4.2 | 0.1 | 49 |
| C=C(O)CC(=O)NC=C(N)O | CC(=O)CC(=O)NCC(N)=O | -130.6 | -135.7 | >99 |
| CC(=O)CC(O)=NCC(N)=O | CC(=O)CC(=O)NCC(N)=O | -51.4 | -50.3 | >99 |
| CC(O)=CC(O)=NCC(=N)O | CC(=O)CC(=O)NCC(N)=O | -109.3 | -112.5 | >99 |
| C=C(O)CC(O)=NCC(N)=O | CC(=O)CC(=O)NCC(N)=O | -94.9 | -99.9 | >99 |
| C=C(O)CC(O)=NCC1CC1 | CC(=O)CC(=O)NCC1CC1 | -106.1 | -110.5 | >99 |
| C=C(O)CC(=O)NCC1CC1 | CC(=O)CC(=O)NCC1CC1 | -42.0 | -45.2 | >99 |
| CC(=O)C=C(O)NCC1CC1 | CC(=O)CC(=O)NCC1CC1 | -17.0 | -18.7 | >99 |
| CC(O)=CC(=O)NCC1CC1 | CC(=O)CC(=O)NCC1CC1 | 5.5 | 1.4 | 36 |
| CC(O)=CC(=O)NCCCO | CC(=O)CC(=O)NCCCO | -10.4 | -9.2 | 98 |
| C=C(O)C=C(O)NCCCO | CC(=O)CC(=O)NCCCO | -139.2 | -139.7 | >99 |
| CC(O)=CC(O)=NCCCO | CC(=O)CC(=O)NCCCO | -74.0 | -72.7 | >99 |
| C=C(O)CC(O)=NCCCO | CC(=O)CC(=O)NCCCO | -117.3 | -118.8 | >99 |